Calculated forces (±0.00018 hartree/bohr), one bond to hydrogen stretched or pressed. Atoms in the order of the SMILES, hydrogens last

molecule	bond	relaxed length (bohr)	length (bohr)	force on H, away from its neighbour (hartree/bohr)	energy above the relaxed shape (hartree)
S[C@H]1CC[C@H](c2ccncc2)C1	C8–H21	2.044	1.882	0.0753	0.0057
Fc1ccc(/C=C\c2ccncc2)cc1	C7–H19	2.049	2.253	-0.0530	0.0060
Nc1ccc([C@H](O)[C@H](O)CS)cc1	O9–H21	1.823	2.188	-0.0944	0.0216
C#Cc1nccc(CN)n1	C6–H13	2.038	1.793	0.1318	0.0142